**Bond lengths and angles, calculated (gas phase, atoms numbered as in the SMILES, hydrogens last)**

S[C@]12CCCC[C@H]1C[C@H](Br)CCC2:

| bond | length (Å) |
| --- | --- |
| S1-C2 | 1.841 |
| C2-C3 | 1.534 |
| C3-C4 | 1.522 |
| C4-C5 | 1.524 |
| C5-C6 | 1.523 |
| C6-C7 | 1.534 |
| C7-C8 | 1.537 |
| C8-C9 | 1.523 |
| C9-Br10 | 1.972 |
| C9-C11 | 1.520 |
| C11-C12 | 1.526 |
| C12-C13 | 1.530 |
| C7-C2 | 1.545 |
| C13-C2 | 1.536 |
| S1-H14 | 1.339 |
| C3-H15 | 1.096 |
| C3-H16 | 1.093 |
| C4-H17 | 1.091 |
| C4-H18 | 1.092 |
| C5-H19 | 1.095 |
| C5-H20 | 1.091 |
| C6-H21 | 1.092 |
| C6-H22 | 1.092 |
| C7-H23 | 1.092 |
| C8-H24 | 1.091 |
| C8-H25 | 1.094 |
| C9-H26 | 1.087 |
| C11-H27 | 1.096 |
| C11-H28 | 1.090 |
| C12-H29 | 1.092 |
| C12-H30 | 1.090 |
| C13-H31 | 1.091 |
| C13-H32 | 1.095 |

| angle | value (degrees) |
| --- | --- |
| S1-C2-C3 | 110.7 |
| S1-C2-C7 | 104.5 |
| S1-C2-C13 | 108.8 |
| C3-C2-C7 | 111.4 |
| C3-C2-C13 | 108.7 |
| C7-C2-C13 | 112.7 |
| C2-C3-C4 | 114.4 |
| C3-C4-C5 | 110.3 |
| C4-C5-C6 | 110.0 |
| C5-C6-C7 | 112.6 |
| C6-C7-C8 | 111.2 |
| C6-C7-C2 | 111.7 |
| C8-C7-C2 | 112.5 |
| C7-C8-C9 | 115.1 |

S[C@]12CCCC[C@@H]1C[C@H](Br)CCC2:

| bond | length (Å) |
| --- | --- |
| S1-C2 | 1.842 |
| C2-C3 | 1.537 |
| C3-C4 | 1.522 |
| C4-C5 | 1.522 |
| C5-C6 | 1.522 |
| C6-C7 | 1.532 |
| C7-C8 | 1.535 |
| C8-C9 | 1.520 |
| C9-Br10 | 1.971 |
| C9-C11 | 1.520 |
| C11-C12 | 1.527 |
| C12-C13 | 1.527 |
| C7-C2 | 1.550 |
| C13-C2 | 1.534 |
| S1-H14 | 1.337 |
| C3-H15 | 1.096 |
| C3-H16 | 1.091 |
| C4-H17 | 1.093 |
| C4-H18 | 1.091 |
| C5-H19 | 1.095 |
| C5-H20 | 1.091 |
| C6-H21 | 1.092 |
| C6-H22 | 1.094 |
| C7-H23 | 1.099 |
| C8-H24 | 1.091 |
| C8-H25 | 1.089 |
| C9-H26 | 1.087 |
| C11-H27 | 1.089 |
| C11-H28 | 1.094 |
| C12-H29 | 1.093 |
| C12-H30 | 1.091 |
| C13-H31 | 1.096 |
| C13-H32 | 1.092 |

| angle | value (degrees) |
| --- | --- |
| S1-C2-C3 | 105.3 |
| S1-C2-C7 | 111.8 |
| S1-C2-C13 | 109.5 |
| C3-C2-C7 | 109.1 |
| C3-C2-C13 | 106.9 |
| C7-C2-C13 | 113.7 |
| C2-C3-C4 | 113.9 |
| C3-C4-C5 | 109.8 |
| C4-C5-C6 | 110.8 |
| C5-C6-C7 | 113.4 |
| C6-C7-C8 | 108.9 |
| C6-C7-C2 | 111.6 |
| C8-C7-C2 | 113.8 |
| C7-C8-C9 | 115.1 |